Calculated geometry and vibrations (gas phase, Å, at the energy minimum):

FC(F)n1ncc2ccccc21, C8H6F2N2:

18
FC(F)n1ncc2ccccc21 C8H6F2N2
C -1.0204 0.9571 0.3359
H -0.4890 -2.7468 1.5560
C 1.4330 -1.5600 -0.3892
N 1.9074 -0.6048 -1.1558
C -1.6885 -0.9711 1.6738
C -0.6311 -1.7302 1.2181
F 1.4908 2.6799 -0.8378
N 1.0658 0.4551 -0.9949
H 2.2248 1.5137 -2.2961
H -2.7171 0.9198 1.6183
H -1.1652 1.9730 0.0016
H -2.3882 -1.3949 2.3796
H 1.9385 -2.5098 -0.3511
C 0.2554 -1.1435 0.3027
C -1.8775 0.3569 1.2365
C 1.3309 1.6468 -1.6962
F 0.2826 1.9809 -2.4828
C 0.0478 0.1779 -0.1186

Frequencies (harmonic, cm-1): 29, 74, 145, 216, 228, 379, 430, 450, 472, 534, 583, 593, 638, 664, 758, 765, 773, 828, 858, 878, 926, 962, 996, 1028, 1101, 1113, 1120, 1147, 1172, 1208, 1238, 1304, 1341, 1378, 1382, 1429, 1438, 1465, 1509, 1544, 1629, 1668, 3169, 3188, 3198, 3210, 3221, 3255
Zero-point energy: 3.573 eV
Entropy at 298.15 K (vibrations below 60 cm^-1 counted as 60): 395.8 J/(mol K)
Rotational constants (GHz): 1.754, 0.784, 0.598

C=Cc1c([N+](=O)[O-])cnn1B(O)O, C5H6BN3O4:

19
C=Cc1c([N+](=O)[O-])cnn1B(O)O C5H6BN3O4
C 1.4572 1.2340 -1.0500
O 1.4666 1.3380 2.5302
C -1.0367 -0.1504 2.4935
O -0.8857 -1.2189 -3.1093
N 1.7619 1.6497 1.3852
N -0.0708 -0.2668 -1.0389
H -1.6573 -0.7391 3.1526
H -2.3353 -2.5350 -1.6569
N 0.7522 0.4716 -1.8502
H -0.7257 0.8242 2.8294
H -0.2187 -0.5900 -3.4120
O -1.8157 -1.9809 -1.0710
H -1.0526 -1.6243 1.0152
B -0.9641 -1.1937 -1.7658
C 1.0987 1.0026 0.2917
O 2.6095 2.4831 1.0865
C -0.6868 -0.6519 1.3064
C 0.1050 0.0306 0.2869
H 2.1983 1.9172 -1.4236

Frequencies (harmonic, cm-1): 33, 55, 74, 84, 173, 224, 238, 256, 263, 317, 372, 445, 491, 524, 558, 592, 630, 639, 678, 693, 743, 751, 786, 845, 912, 971, 974, 1012, 1024, 1061, 1082, 1135, 1211, 1214, 1320, 1351, 1369, 1425, 1450, 1466, 1511, 1518, 1571, 1600, 1684, 3174, 3220, 3280, 3280, 3764, 3866
Zero-point energy: 3.590 eV
Entropy at 298.15 K (vibrations below 60 cm^-1 counted as 60): 450.7 J/(mol K)
Rotational constants (GHz): 1.472, 0.583, 0.420

COC/C(O)=C\C(=O)Cc1ccc([N+](=O)[O-])cc1, C12H13NO5:

31
COC/C(O)=C\C(=O)Cc1ccc([N+](=O)[O-])cc1 C12H13NO5
C 1.2206 -0.7843 -1.9944
N 3.0039 -4.0166 -1.5032
O -3.5540 1.3230 2.1224
C -2.5820 1.4403 1.1046
H 0.4173 -0.3745 -2.5918
C 3.2810 -1.8253 -0.4305
C -4.8669 1.4598 1.6184
H -5.5468 1.3433 2.4558
C 1.4424 1.4728 -0.9188
H 1.0894 -2.7639 -2.8465
C 1.5825 -2.1143 -2.1410
H -2.1919 1.0312 3.3407
H 2.1411 2.0049 -0.2738
O -0.9265 1.7106 -1.0506
H -2.7324 0.6908 0.3233
H 1.4015 1.9662 -1.8879
C 1.8772 0.0386 -1.0750
O 2.3855 -4.6951 -2.3105
C -1.2361 1.2456 1.7548
C 2.6113 -2.6107 -1.3535
H 0.8486 1.1184 1.6769
H 4.0748 -2.2533 0.1608
H -5.0067 2.4445 1.1673
H -2.6287 2.4189 0.6202
H 3.4148 0.1337 0.4185
C 2.9024 -0.4956 -0.2965
C 0.0405 1.5196 -0.3241
O 3.9254 -4.4250 -0.8116
C -0.0537 1.2814 1.1047
H -5.0738 0.6920 0.8698
O -1.2609 1.0230 3.0718

Frequencies (harmonic, cm-1): 15, 18, 21, 56, 62, 69, 109, 120, 154, 176, 210, 233, 242, 271, 328, 356, 377, 398, 418, 427, 492, 529, 531, 563, 606, 640, 642, 671, 694, 741, 778, 824, 843, 853, 863, 871, 889, 950, 967, 985, 1000, 1017, 1029, 1036, 1101, 1128, 1134, 1170, 1191, 1198, 1210, 1225, 1233, 1247, 1283, 1298, 1334, 1344, 1360, 1386, 1390, 1448, 1470, 1476, 1483, 1494, 1502, 1519, 1534, 1584, 1647, 1654, 1660, 1733, 3017, 3031, 3064, 3067, 3082, 3127, 3155, 3186, 3190, 3197, 3234, 3234, 3685
Zero-point energy: 6.557 eV
Entropy at 298.15 K (vibrations below 60 cm^-1 counted as 60): 564.6 J/(mol K)
Rotational constants (GHz): 0.795, 0.159, 0.154

CC(=O)ON1CCO[C@@H](N)C1, C6H12N2O3:

23
CC(=O)ON1CCO[C@@H](N)C1 C6H12N2O3
H 0.9052 0.1729 1.9225
H -0.5943 0.1417 -1.9329
O 0.7833 2.5992 1.1731
H 2.3806 -1.0745 0.4106
H -1.9258 3.1387 2.1223
C -0.3653 2.4161 0.8859
O 0.9100 -2.3540 -0.2822
N 0.1956 0.3385 -0.0209
H -0.7758 -2.9008 -2.0892
H -2.2782 3.2672 0.3981
H 1.5082 -1.1217 -1.8157
C 0.5882 -1.5778 -1.4365
C 0.4650 -0.4690 1.1624
H 1.6674 -2.2016 1.5836
C -1.4984 3.3663 1.1469
H -1.1067 4.3778 1.1662
O -0.8464 1.2803 0.3149
H -0.4549 -0.9275 1.5445
H -1.3372 -0.9454 -0.7311
C -0.3989 -0.4829 -1.0653
N 0.0272 -2.4044 -2.4533
H 0.7012 -3.0958 -2.7504
C 1.4499 -1.5431 0.7466

Frequencies (harmonic, cm-1): 40, 66, 85, 103, 172, 229, 274, 307, 310, 339, 409, 452, 478, 490, 536, 596, 607, 691, 828, 848, 876, 922, 943, 981, 1013, 1029, 1032, 1069, 1079, 1123, 1142, 1186, 1207, 1234, 1254, 1273, 1302, 1320, 1353, 1379, 1389, 1404, 1414, 1457, 1484, 1489, 1492, 1501, 1510, 1673, 1822, 2986, 2999, 3021, 3030, 3066, 3119, 3125, 3129, 3146, 3178, 3515, 3602
Zero-point energy: 5.277 eV
Entropy at 298.15 K (vibrations below 60 cm^-1 counted as 60): 434.7 J/(mol K)
Rotational constants (GHz): 2.580, 0.606, 0.530